Tautomers (calculated, isolated molecules, 298.15 K, ±0.3 to 0.7 kcal/mol)

| tautomer A | tautomer B | ΔH (A to B) (kcal/mol) | ΔG (A to B) (kcal/mol) |
| --- | --- | --- | --- |
| O=Cc1cccc(NC(=O)CC2CC2)c1 | O=Cc1cccc(N=C(O)CC2CC2)c1 | 11.7 | 11.8 |
| O=Cc1cccc(NC(=O)CC2CC2)c1 | O=Cc1cccc(NC(O)=CC2CC2)c1 | 23.2 | 23.2 |
| CN(C)CC(=O)CCCO | CN(C)C=C(O)CCCO | 7.1 | 6.6 |
| CN(C)CC(=O)CCCO | CN(C)CC(O)=CCCO | 9.2 | 8.1 |
| C=CCNS(=O)(=O)c1cccc(OC(C)=O)c1 | C=CCNS(=O)(=O)c1cccc(OC(=C)O)c1 | 26.0 | 26.6 |
| NC(CS)[N+](=O)[O-] | NC(CS)=[N+]([O-])O | 10.2 | 9.8 |
| COB(O)c1c(C#N)n[nH]c1N | COB(O)C1C(N)=NN=C1C#N | 23.3 | 23.1 |
| COB(O)c1c(C#N)n[nH]c1N | COB(O)c1c(C#N)[nH][nH]c1=N | 29.6 | 29.2 |
| COB(O)c1c(C#N)n[nH]c1N | COB(O)c1c(N)n[nH]c1C#N | 5.2 | 5.8 |
| COB(O)c1c(C#N)n[nH]c1N | COB(O)C1C(=N)NN=C1C#N | 25.5 | 24.6 |
| NC1CC(=O)N(O)C1 | NC1C=C(O)N(O)C1 | 20.7 | 20.8 |
| COc1ccc(C=NC[N+](=O)[O-])cc1 | COc1ccc(C=NC=[N+]([O-])O)cc1 | 6.2 | 6.7 |
| COc1cc(OC(C)=O)co1 | C=C(O)Oc1coc(OC)c1 | 27.7 | 27.6 |